Conformers of C[C@@H](CCN(C)C)Cc1ccccc1 (computed, isolated molecules, atoms numbered as in the SMILES, hydrogens last, ±0.1 kcal/mol)

{"conformer": "1", "shape": "C1-C2-C3-C4 -159°; C2-C3-C4-N5 52°; C3-C4-N5-C6 66°; C1-C2-C8-C9 175°; C2-C8-C9-C10 117°", "relative_energy_kcal_per_mol": 0.00}
{"conformer": "2", "shape": "C1-C2-C3-C4 -173°; C2-C3-C4-N5 50°; C3-C4-N5-C6 65°; C1-C2-C8-C9 -62°; C2-C8-C9-C10 87°", "relative_energy_kcal_per_mol": 0.09}
{"conformer": "3", "shape": "C1-C2-C3-C4 -67°; C2-C3-C4-N5 178°; C3-C4-N5-C6 -170°; C1-C2-C8-C9 174°; C2-C8-C9-C10 109°", "relative_energy_kcal_per_mol": 0.34}
{"conformer": "4", "shape": "C1-C2-C3-C4 -64°; C2-C3-C4-N5 -168°; C3-C4-N5-C6 -68°; C1-C2-C8-C9 62°; C2-C8-C9-C10 71°", "relative_energy_kcal_per_mol": 0.50}
{"conformer": "5", "shape": "C1-C2-C3-C4 -173°; C2-C3-C4-N5 165°; C3-C4-N5-C6 -172°; C1-C2-C8-C9 60°; C2-C8-C9-C10 -105°", "relative_energy_kcal_per_mol": 0.57}